# Computed conformers (gas phase, atoms numbered as in the SMILES, hydrogens last, ±0.4 kJ/mol)

## c1[nH]cc2c(S[C@H]3CN[C@@H]4NCC[C@@H]4C3)nnnc12

conformer: shape | relative energy (kJ/mol)
- 1: C4-C5-S6-C7 -179°; C5-S6-C7-C8 77°; S6 on C7 equatorial; N11 on C10 equatorial; C13 on C14 axial | 0.00
- 2: C4-C5-S6-C7 178°; C5-S6-C7-C8 161°; S6 on C7 equatorial; N11 on C10 equatorial; C13 on C14 axial | 0.82
- 3: C4-C5-S6-C7 180°; C5-S6-C7-C8 77°; S6 on C7 equatorial; N11 on C10 equatorial; C13 on C14 axial | 1.03
- 4: C4-C5-S6-C7 177°; C5-S6-C7-C8 159° | 8.39

## c1[nH]cc2c1C[C@H]1OCCC[C@H]21

- 1: C6 on C7 equatorial; C4 on C12 equatorial | 0.00
- 2: differs in other angles | 22.12

## c1[nH]cc2c1C[C@H]1OCCC[C@@H]21

- 1: C6 on C7 equatorial; C4 on C12 axial | 0.00
- 2: differs in other angles | 11.79

## c1[nH]cc2c1CC[C@H]1CCCC[C@H]21

- 1: C7 on C8 equatorial; C4 on C13 equatorial | 0.00
- 2: differs in other angles | 24.56